Computed binding of pairs of molecules (isolated molecules, best geometry found, against the relaxed molecules far apart, machine-learned potential, ±0.1 kcal/mol):

pair: energy gained on contact (kcal/mol) | closest contact
FC(F)/C=C/Cl with FC(F)F (fluoroform): 2.7 | F···H 2.52 Å
C=O (formaldehyde) with CP (methylphosphine): 3.0 | O···H 2.66 Å
FC1C=C1 with ClC(Cl)Cl (chloroform): 4.6 | F···H 2.14 Å
O=C[O-] (formate) with C=O (formaldehyde): 13.8 | O···H 2.63 Å

14
FC(F)/C=C/Cl and FC(F)F, energy gained on contact 2.7 kcal/mol
F 0.8924 0.0079 -1.1124
C 0.3453 -1.0128 -0.3823
F 0.6711 -2.1661 -1.0119
C -1.1309 -0.8273 -0.3046
C -1.9748 -1.7551 -0.7376
Cl -3.6790 -1.5568 -0.6548
H 0.8357 -1.0068 0.5900
H -1.4742 0.1008 0.1287
H -1.6566 -2.6912 -1.1666
F 2.1417 1.2020 1.4352
C 1.4492 2.1881 0.8659
F 0.1523 1.9572 1.0842
F 1.7744 3.3285 1.4638
H 1.6533 2.2315 -0.1976

11
C=O and CP, energy gained on contact 3.0 kcal/mol
C -0.7454 1.9573 1.4685
O -0.2361 1.9967 0.3756
H -0.8960 2.8710 2.0621
H -1.0757 1.0067 1.9102
C 1.1119 -0.8799 -0.9213
P -0.4914 -1.2508 -0.0880
H 1.9153 -1.3639 -0.3691
H 1.1424 -1.2096 -1.9557
H 1.2673 0.1955 -0.8781
H -1.3531 -0.7362 -1.0800
H -0.6393 -2.5867 -0.5243

12
FC1C=C1 and ClC(Cl)Cl, energy gained on contact 4.6 kcal/mol
F -0.6732 0.2225 -1.4343
C 0.6756 -0.1236 -1.6070
C 1.0610 -1.5098 -1.3616
C 1.4031 -0.6395 -0.4502
H 1.0843 0.5194 -2.3737
H 1.0332 -2.5244 -1.7104
H 1.8545 -0.4132 0.4973
Cl 0.1070 1.8933 1.8959
C -1.3030 0.8829 1.5750
Cl -2.7643 1.6412 2.1915
Cl -1.0856 -0.7193 2.2740
H -1.3925 0.7705 0.5034